# Bonds broken and formed (calculated, isolated molecules, 298.15 K, bond dissociation enthalpies in kJ/mol, ±1.9 kJ/mol)

O=Cc1cn[nH]n1 + Cl → Clc1cn[nH]n1 + C=O; broken C-C in O=Cc1cn[nH]n1 438.1, Cl-H in Cl 431.1; formed C-Cl in Clc1cn[nH]n1 420.0, C-H in C=O 368.5; ΔH 869.2 - 788.5 = 80.7 kJ/mol